**Effects of one substituent, computed (gas phase, 298.15 K, ±2 kJ/mol)**

**Addition of bromine to the C=C bond with BrBr**

substituent	molecule	product	reaction enthalpy (kJ/mol)
H	CP(C)C1C=C1	CP(C)C1C(Br)C1Br	-211
isopropyl	CC(C)C1=CC1P(C)C	CC(C)C1(Br)C(Br)C1P(C)C	-209
acetoxy	CC(=O)OC1=CC1P(C)C	CC(=O)OC1(Br)C(Br)C1P(C)C	-209
acetyl	CC(=O)C1=CC1P(C)C	CC(=O)C1(Br)C(Br)C1P(C)C	-204
dimethylphosphino	CP(C)C1=CC1P(C)C	CP(C)C1C(Br)C1(Br)P(C)C	-200
cyano	CP(C)C1C=C1C#N	CP(C)C1C(Br)C1(Br)C#N	-190

**Bond dissociation enthalpy**

substituent	molecule	product	bond dissociation enthalpy (kJ/mol)
vinyl	C=CCSCC(=O)OC	C=C[CH]SCC(=O)OC + [H]	351
cyano	COC(=O)CSCC#N	COC(=O)CS[CH]C#N + [H]	361
phenyl	COC(=O)CSCc1ccccc1	COC(=O)CS[CH]c1ccccc1 + [H]	362
carboxy	COC(=O)CSCC(=O)O	COC(=O)CS[CH]C(=O)O + [H]	364
acetamido	COC(=O)CSCNC(C)=O	COC(=O)CS[CH]NC(C)=O + [H]	371
dimethylamino	COC(=O)CSCN(C)C	COC(=O)CS[CH]N(C)C + [H]	374
mercapto	COC(=O)CSCS	COC(=O)CS[CH]S + [H]	379
nitro	COC(=O)CSC[N+](=O)[O-]	COC(=O)CS[CH][N+](=O)[O-] + [H]	382
2-hydroxyethyl	COC(=O)CSCCCO	COC(=O)CS[CH]CCO + [H]	387
cyclopropyl	COC(=O)CSCC1CC1	COC(=O)CS[CH]C1CC1 + [H]	387
methylsulfonyl	COC(=O)CSCS(C)(=O)=O	COC(=O)CS[CH]S(C)(=O)=O + [H]	388
benzyl	COC(=O)CSCCc1ccccc1	COC(=O)CS[CH]Cc1ccccc1 + [H]	388
methyl	CCSCC(=O)OC	C[CH]SCC(=O)OC + [H]	392
aminomethyl	COC(=O)CSCCN	COC(=O)CS[CH]CN + [H]	392
ethyl	CCCSCC(=O)OC	CC[CH]SCC(=O)OC + [H]	394
tert-butyl	COC(=O)CSCC(C)(C)C	COC(=O)CS[CH]C(C)(C)C + [H]	394
isopropyl	COC(=O)CSCC(C)C	COC(=O)CS[CH]C(C)C + [H]	394
H	COC(=O)CSC	[CH2]SCC(=O)OC + [H]	396
acetoxy	COC(=O)CSCOC(C)=O	COC(=O)CS[CH]OC(C)=O + [H]	400
fluoro	COC(=O)CSCF	COC(=O)CS[CH]F + [H]	411

**Deprotonation enthalpy**

substituent	molecule	product	deprotonation enthalpy (kJ/mol)
methylsulfonyl	CC(=O)OCC(=O)S(C)(=O)=O	CC(=O)O[CH-]C(=O)S(C)(=O)=O	1392
bromo	CC(=O)OCC(=O)Br	CC(=O)O[CH-]C(=O)Br	1427
4-nitrophenyl	CC(=O)OCC(=O)c1ccc([N+](=O)[O-])cc1	CC(=O)O[CH-]C(=O)c1ccc([N+](=O)[O-])cc1	1428
cyanomethyl	CC(=O)OCC(=O)CC#N	CC(=O)O[CH-]C(=O)CC#N	1440
acetyl	CC(=O)OCC(=O)C(C)=O	CC(=O)O[CH-]C(=O)C(C)=O	1444
4-(trifluoromethyl)phenyl	CC(=O)OCC(=O)c1ccc(C(F)(F)F)cc1	CC(=O)O[CH-]C(=O)c1ccc(C(F)(F)F)cc1	1444
chloromethyl	CC(=O)OCC(=O)CCl	CC(=O)O[CH-]C(=O)CCl	1460
trimethylsilyl	CC(=O)OCC(=O)[Si](C)(C)C	CC(=O)O[CH-]C(=O)[Si](C)(C)C	1463
fluoromethyl	CC(=O)OCC(=O)CF	CC(=O)O[CH-]C(=O)CF	1467
4-methylphenyl	CC(=O)OCC(=O)c1ccc(C)cc1	CC(=O)O[CH-]C(=O)c1ccc(C)cc1	1479
H	CC(=O)OCC=O	CC(=O)O[CH-]C=O	1481
methylthio	CSC(=O)COC(C)=O	CSC(=O)[CH-]OC(C)=O	1481
aminomethyl	CC(=O)OCC(=O)CN	CC(=O)O[CH-]C(=O)CN	1490
ethyl	CCC(=O)COC(C)=O	CCC(=O)[CH-]OC(C)=O	1507